## Geometry, calculated (gas phase, Å, at the energy minimum)

28
C10H10BNO6
C -1.946 -0.534 -0.068
H 5.828 2.723 -0.940
H 0.400 0.455 -1.368
O 1.536 2.953 -1.639
C 2.455 2.325 -1.128
C -3.412 -2.149 0.889
H 0.142 1.440 0.037
H 2.853 0.269 -0.810
H -0.247 -2.681 1.920
H -2.562 -3.616 2.192
O -4.904 -3.669 1.769
H 3.185 4.397 -2.250
C 2.219 1.045 -0.375
H -4.077 -0.608 -0.431
C 0.530 -0.608 0.476
O 4.057 4.104 -1.960
C 0.764 0.631 -0.353
B 3.934 2.936 -1.294
O 1.439 -1.177 1.043
O -5.674 -2.142 0.438
H 2.611 1.172 0.638
O 4.994 2.275 -0.777
C -3.230 -1.046 0.073
N -4.769 -2.696 1.044
C -2.366 -2.760 1.566
C -1.092 -2.240 1.412
H -1.793 0.328 -0.700
C -0.873 -1.127 0.597
SMILES: O=C(CCC(=O)c1ccc([N+](=O)[O-])cc1)B(O)O

21
C7H11NO2
H 1.128 0.130 -1.521
H 2.840 -0.486 0.164
C -0.544 -1.120 0.206
H -3.584 1.220 0.496
C -2.757 0.532 0.639
H -0.877 -3.162 -0.571
H -3.050 -0.446 0.251
H 0.331 1.719 -1.505
O 2.963 1.581 -0.339
H 1.272 2.118 0.809
O 0.677 -1.832 -0.000
N -1.580 1.078 -0.026
H -1.030 -1.353 1.145
C 0.643 0.876 -0.892
H 3.171 0.660 1.567
C 2.744 0.506 0.584
H -0.374 -1.926 -1.839
C -0.581 0.312 -0.224
C -0.448 -2.194 -0.792
C 1.639 1.350 0.136
H -2.581 0.438 1.713
SMILES: C/N=C(/C[C@H]1CO1)[C@H]1CO1

21
C7H11NO2
H -1.413 -1.551 1.228
H -2.226 2.367 1.166
C -1.519 1.608 1.473
C -0.259 1.455 0.749
H 3.008 -0.414 -0.555
H 1.547 0.362 0.787
C 0.482 0.143 0.716
H 0.730 -0.662 -2.671
N -0.769 -1.388 -0.818
O -0.293 2.111 2.015
H -0.062 2.118 -0.086
H 0.203 -0.446 1.587
O 1.812 0.907 -1.713
H 3.209 -0.549 -2.376
C 2.576 -0.284 -1.539
C -1.746 -1.713 0.201
H -2.640 -1.113 0.030
H -1.931 0.757 2.002
C 1.122 -0.350 -1.712
C 0.200 -0.600 -0.569
H -2.030 -2.757 0.084
SMILES: C/N=C(\C[C@H]1CO1)[C@@H]1CO1

39
C11H19N4O4P
H -1.035 -1.640 -0.515
C 0.268 0.643 0.792
O 3.717 2.645 -0.128
C 0.573 0.825 -0.700
H -4.720 -4.165 -0.756
N 2.723 3.368 1.682
H 1.884 -1.923 -1.417
H 4.459 0.170 -1.876
H 0.634 1.672 2.653
H 0.920 -0.150 1.176
H 0.194 -0.007 -1.289
N 3.756 3.554 0.997
N -2.570 -2.343 0.633
H -2.961 -2.516 1.541
N 2.738 -0.356 -0.748
P -1.447 0.075 1.227
H -0.539 -2.185 1.100
O 2.281 -1.164 -1.851
O -0.397 2.877 1.324
H 0.085 1.730 -1.064
H -2.514 1.903 0.076
C 2.586 1.958 0.009
C -1.306 -1.645 0.540
H 2.267 1.284 -1.986
C -3.337 -2.584 -0.466
H -0.181 3.676 1.809
H -2.147 0.598 -1.085
H -3.505 0.440 0.032
H -4.845 -3.438 0.858
H 4.601 0.319 -0.106
O -2.973 -2.302 -1.595
C 0.613 1.905 1.586
C 4.184 -0.275 -0.914
H -5.455 -2.580 -0.571
C 2.081 0.944 -0.960
C -4.671 -3.234 -0.196
H 4.586 -1.282 -0.857
C 1.947 2.378 1.123
C -2.492 0.826 -0.078
SMILES: CC(=O)NC[P@](C)[C@H]1C[C@H](N(C)O)c2onnc2[C@H]1O